Computed conformers (gas phase, atoms numbered as in the SMILES, hydrogens last, ±0.1 kcal/mol)

N#Cc1ccc(/C=N/CCCO)cc1:

conformer: shape, ΔE (kcal/mol)
1: C5-C6-C7-N8 177°; C7-N8-C9-C10 -127°; N8-C9-C10-C11 -61°; C9-C10-C11-O12 70°; C10-C11-O12-H24 -46°; hydrogen bond O12-H···N8 2.00 Å, 0.00
2: C5-C6-C7-N8 0°; C7-N8-C9-C10 -115°; N8-C9-C10-C11 62°; C9-C10-C11-O12 56°; C10-C11-O12-H24 68°, 1.35
3: C5-C6-C7-N8 178°; C7-N8-C9-C10 126°; N8-C9-C10-C11 65°; C9-C10-C11-O12 65°; C10-C11-O12-H24 -172°, 1.85
4: C5-C6-C7-N8 -180°; C7-N8-C9-C10 -116°; N8-C9-C10-C11 -175°; C9-C10-C11-O12 -62°; C10-C11-O12-H24 -179°, 2.04

N#Cc1ccc(/C=N\CCCO)cc1:

1: C5-C6-C7-N8 140°; C7-N8-C9-C10 -143°; N8-C9-C10-C11 -58°; C9-C10-C11-O12 73°; C10-C11-O12-H24 -48°; hydrogen bond O12-H···N8 2.02 Å, 0.00
2: C5-C6-C7-N8 143°; C7-N8-C9-C10 -152°; N8-C9-C10-C11 53°; C9-C10-C11-O12 -77°; C10-C11-O12-H24 42°; hydrogen bond O12-H···N8 2.03 Å, 0.97
3: C5-C6-C7-N8 51°; C7-N8-C9-C10 -135°; N8-C9-C10-C11 61°; C9-C10-C11-O12 61°; C10-C11-O12-H24 173°, 1.07
4: C5-C6-C7-N8 143°; C7-N8-C9-C10 107°; N8-C9-C10-C11 -172°; C9-C10-C11-O12 68°; C10-C11-O12-H24 -178°, 1.57
5: C5-C6-C7-N8 39°; C7-N8-C9-C10 150°; N8-C9-C10-C11 66°; C9-C10-C11-O12 64°; C10-C11-O12-H24 -174°, 1.75